Calculated conformers of COC(=O)[C@H]1[C@H](C)NC[C@@]1(CC1CCCC1)S(N)(=O)=O (gas phase, atoms numbered as in the SMILES, hydrogens last, ±0.1 kcal/mol):

{"conformer": "1", "shape": "C1-O2-C3-O4 -8°; O2-C3-C5-C6 148°; C9-C10-C11-C12 73°; C10-C11-C12-C13 180°; C9-C10-S17-N18 61°; hydrogen bond N18-H···O4 2.07 Å", "relative_energy_kcal_per_mol": 0.00}
{"conformer": "2", "shape": "C1-O2-C3-O4 -9°; O2-C3-C5-C6 158°; C9-C10-C11-C12 60°; C10-C11-C12-C13 92°; C9-C10-S17-N18 67°; hydrogen bond N18-H···O4 2.08 Å; hydrogen bond N18-H···N8 2.28 Å", "relative_energy_kcal_per_mol": 0.50}
{"conformer": "3", "shape": "C1-O2-C3-O4 7°; O2-C3-C5-C6 0°; C9-C10-C11-C12 71°; C10-C11-C12-C13 176°; C9-C10-S17-N18 -167°; hydrogen bond N18-H···O4 1.96 Å", "relative_energy_kcal_per_mol": 1.21}
{"conformer": "4", "shape": "C1-O2-C3-O4 6°; O2-C3-C5-C6 2°; C9-C10-C11-C12 71°; C10-C11-C12-C13 175°; C9-C10-S17-N18 -163°; hydrogen bond N18-H···O4 2.03 Å", "relative_energy_kcal_per_mol": 2.07}
{"conformer": "5", "shape": "C1-O2-C3-O4 5°; O2-C3-C5-C6 3°; C9-C10-C11-C12 75°; C10-C11-C12-C13 -62°; C9-C10-S17-N18 -164°; hydrogen bond N18-H···O4 2.03 Å", "relative_energy_kcal_per_mol": 4.01}